Bond lengths and angles (computed, isolated molecules, atoms numbered as in the SMILES, hydrogens last)

C=C[C@@H](O/C=C\CCl)[N+](=O)[O-]

| bond | length (Å) |
| --- | --- |
| C1=C2 | 1.329 |
| C2-C3 | 1.494 |
| C3-O4 | 1.371 |
| O4-C5 | 1.377 |
| C5=C6 | 1.328 |
| C6-C7 | 1.484 |
| C7-Cl8 | 1.799 |
| C3-N9 | 1.543 |
| N9=O10 | 1.220 |
| N9-O11 | 1.213 |
| C1-H12 | 1.079 |
| C1-H13 | 1.079 |
| C2-H14 | 1.081 |
| C3-H15 | 1.092 |
| C5-H16 | 1.084 |
| C6-H17 | 1.080 |
| C7-H18 | 1.085 |
| C7-H19 | 1.083 |

| angle | value (degrees) |
| --- | --- |
| C1-C2-C3 | 122.8 |
| C2-C3-O4 | 111.7 |
| C2-C3-N9 | 107.0 |
| O4-C3-N9 | 109.9 |
| C3-O4-C5 | 114.8 |
| O4-C5-C6 | 121.3 |
| C5-C6-C7 | 123.4 |
| C6-C7-Cl8 | 110.5 |
| C3-N9-O10 | 114.9 |
| C3-N9-O11 | 118.4 |
| O10-N9-O11 | 126.7 |

C#C[C@@]12CCN[C@@H]1CC[C@@H](N[C@@H]1CCN[C@H](C(F)(F)F)C1)N2

| bond | length (Å) |
| --- | --- |
| C1#C2 | 1.208 |
| C2-C3 | 1.474 |
| C3-C4 | 1.538 |
| C4-C5 | 1.519 |
| C5-N6 | 1.473 |
| N6-C7 | 1.471 |
| C7-C8 | 1.521 |
| C8-C9 | 1.530 |
| C9-C10 | 1.536 |
| C10-N11 | 1.464 |
| N11-C12 | 1.455 |
| C12-C13 | 1.521 |
| C13-C14 | 1.518 |
| C14-N15 | 1.461 |
| N15-C16 | 1.451 |
| C16-C17 | 1.514 |
| C17-F18 | 1.332 |
| C17-F19 | 1.344 |
| C17-F20 | 1.339 |
| C16-C21 | 1.524 |
| C10-N22 | 1.453 |
| C7-C3 | 1.549 |
| C21-C12 | 1.532 |
| N22-C3 | 1.463 |
| C1-H23 | 1.062 |
| C4-H24 | 1.088 |
| C4-H25 | 1.089 |
| C5-H26 | 1.093 |
| C5-H27 | 1.089 |
| N6-H28 | 1.008 |
| C7-H29 | 1.090 |
| C8-H30 | 1.090 |
| C8-H31 | 1.090 |
| C9-H32 | 1.089 |
| C9-H33 | 1.092 |
| C10-H34 | 1.096 |
| N11-H35 | 1.013 |
| C12-H36 | 1.095 |
| C13-H37 | 1.094 |
| C13-H38 | 1.090 |
| C14-H39 | 1.089 |
| C14-H40 | 1.101 |
| N15-H41 | 1.011 |
| C16-H42 | 1.102 |
| C21-H43 | 1.090 |
| C21-H44 | 1.092 |
| N22-H45 | 1.010 |

| angle | value (degrees) |
| --- | --- |
| C1-C2-C3 | 176.0 |
| C2-C3-C4 | 108.4 |
| C2-C3-C7 | 110.4 |
| C2-C3-N22 | 113.8 |
| C4-C3-C7 | 101.4 |
| C4-C3-N22 | 111.3 |
| C7-C3-N22 | 110.9 |
| C3-C4-C5 | 102.9 |
| C4-C5-N6 | 103.8 |
| C5-N6-C7 | 109.7 |
| N6-C7-C8 | 111.7 |
| N6-C7-C3 | 105.6 |
| C8-C7-C3 | 109.1 |
| C7-C8-C9 | 111.5 |

C#C[C@@]12CCN[C@@H]1CC[C@H](N[C@H]1CCN[C@@H](C(F)(F)F)C1)N2

| bond | length (Å) |
| --- | --- |
| C1#C2 | 1.206 |
| C2-C3 | 1.465 |
| C3-C4 | 1.546 |
| C4-C5 | 1.541 |
| C5-N6 | 1.465 |
| N6-C7 | 1.458 |
| C7-C8 | 1.520 |
| C8-C9 | 1.525 |
| C9-C10 | 1.521 |
| C10-N11 | 1.450 |
| N11-C12 | 1.460 |
| C12-C13 | 1.521 |
| C13-C14 | 1.518 |
| C14-N15 | 1.460 |
| N15-C16 | 1.451 |
| C16-C17 | 1.513 |
| C17-F18 | 1.344 |
| C17-F19 | 1.333 |
| C17-F20 | 1.339 |
| C16-C21 | 1.523 |
| C10-N22 | 1.459 |
| C7-C3 | 1.548 |
| C21-C12 | 1.531 |
| N22-C3 | 1.467 |
| C1-H23 | 1.062 |
| C4-H24 | 1.088 |
| C4-H25 | 1.087 |
| C5-H26 | 1.096 |
| C5-H27 | 1.088 |
| N6-H28 | 1.011 |
| C7-H29 | 1.101 |
| C8-H30 | 1.093 |
| C8-H31 | 1.092 |
| C9-H32 | 1.091 |
| C9-H33 | 1.093 |
| C10-H34 | 1.099 |
| N11-H35 | 1.013 |
| C12-H36 | 1.093 |
| C13-H37 | 1.094 |
| C13-H38 | 1.090 |
| C14-H39 | 1.089 |
| C14-H40 | 1.101 |
| N15-H41 | 1.011 |
| C16-H42 | 1.101 |
| C21-H43 | 1.090 |
| C21-H44 | 1.093 |
| N22-H45 | 1.016 |

| angle | value (degrees) |
| --- | --- |
| C1-C2-C3 | 179.1 |
| C2-C3-C4 | 113.0 |
| C2-C3-C7 | 111.7 |
| C2-C3-N22 | 109.3 |
| C4-C3-C7 | 102.2 |
| C4-C3-N22 | 108.4 |
| C7-C3-N22 | 112.0 |
| C3-C4-C5 | 104.9 |
| C4-C5-N6 | 103.6 |
| C5-N6-C7 | 104.7 |
| N6-C7-C8 | 113.6 |
| N6-C7-C3 | 100.1 |
| C8-C7-C3 | 113.7 |
| C7-C8-C9 | 112.3 |

C#C[C@@]12CCN[C@H]1CC[C@@H](N[C@@H]1CCN[C@@H](C(F)(F)F)C1)N2

| bond | length (Å) |
| --- | --- |
| C1#C2 | 1.207 |
| C2-C3 | 1.475 |
| C3-C4 | 1.535 |
| C4-C5 | 1.550 |
| C5-N6 | 1.484 |
| N6-C7 | 1.452 |
| C7-C8 | 1.517 |
| C8-C9 | 1.543 |
| C9-C10 | 1.527 |
| C10-N11 | 1.446 |
| N11-C12 | 1.466 |
| C12-C13 | 1.536 |
| C13-C14 | 1.532 |
| C14-N15 | 1.464 |
| N15-C16 | 1.457 |
| C16-C17 | 1.518 |
| C17-F18 | 1.338 |
| C17-F19 | 1.343 |
| C17-F20 | 1.339 |
| C16-C21 | 1.530 |
| C10-N22 | 1.477 |
| C7-C3 | 1.540 |
| C21-C12 | 1.533 |
| N22-C3 | 1.464 |
| C1-H23 | 1.062 |
| C4-H24 | 1.089 |
| C4-H25 | 1.088 |
| C5-H26 | 1.088 |
| C5-H27 | 1.089 |
| N6-H28 | 1.013 |
| C7-H29 | 1.095 |
| C8-H30 | 1.089 |
| C8-H31 | 1.091 |
| C9-H32 | 1.092 |
| C9-H33 | 1.090 |
| C10-H34 | 1.100 |
| N11-H35 | 1.014 |
| C12-H36 | 1.089 |
| C13-H37 | 1.091 |
| C13-H38 | 1.089 |
| C14-H39 | 1.088 |
| C14-H40 | 1.095 |
| N15-H41 | 1.010 |
| C16-H42 | 1.094 |
| C21-H43 | 1.092 |
| C21-H44 | 1.088 |
| N22-H45 | 1.014 |

| angle | value (degrees) |
| --- | --- |
| C1-C2-C3 | 178.7 |
| C2-C3-C4 | 109.0 |
| C2-C3-C7 | 109.7 |
| C2-C3-N22 | 112.5 |
| C4-C3-C7 | 99.9 |
| C4-C3-N22 | 115.5 |
| C7-C3-N22 | 109.5 |
| C3-C4-C5 | 103.6 |
| C4-C5-N6 | 107.5 |
| C5-N6-C7 | 105.2 |
| N6-C7-C8 | 116.3 |
| N6-C7-C3 | 105.5 |
| C8-C7-C3 | 112.2 |
| C7-C8-C9 | 109.5 |

C=Cc1nc(SC)c[nH]1

| bond | length (Å) |
| --- | --- |
| C1=C2 | 1.336 |
| C2-C3 | 1.451 |
| C3:N4 | 1.319 |
| N4:C5 | 1.375 |
| C5-S6 | 1.747 |
| S6-C7 | 1.805 |
| C5:C8 | 1.371 |
| C8:N9 | 1.372 |
| N9:C3 | 1.363 |
| C1-H10 | 1.079 |
| C1-H11 | 1.082 |
| C2-H12 | 1.081 |
| C7-H13 | 1.086 |
| C7-H14 | 1.087 |
| C7-H15 | 1.087 |
| C8-H16 | 1.074 |
| N9-H17 | 1.003 |

| angle | value (degrees) |
| --- | --- |
| C1-C2-C3 | 125.6 |
| C2-C3-N4 | 124.2 |
| C2-C3-N9 | 124.8 |
| N4-C3-N9 | 111.1 |
| C3-N4-C5 | 105.7 |
| N4-C5-S6 | 123.1 |
| N4-C5-C8 | 110.3 |
| S6-C5-C8 | 126.5 |
| C5-S6-C7 | 99.1 |
| C5-C8-N9 | 105.3 |
| C8-N9-C3 | 107.6 |

C#CC[C@@H](N)[N+](=O)[O-]

| bond | length (Å) |
| --- | --- |
| C1#C2 | 1.204 |
| C2-C3 | 1.460 |
| C3-C4 | 1.525 |
| C4-N5 | 1.407 |
| C4-N6 | 1.552 |
| N6=O7 | 1.221 |
| N6-O8 | 1.217 |
| C1-H9 | 1.062 |
| C3-H10 | 1.089 |
| C3-H11 | 1.088 |
| C4-H12 | 1.087 |
| N5-H13 | 1.011 |
| N5-H14 | 1.009 |

| angle | value (degrees) |
| --- | --- |
| C1-C2-C3 | 177.6 |
| C2-C3-C4 | 111.7 |
| C3-C4-N5 | 112.3 |
| C3-C4-N6 | 106.8 |
| N5-C4-N6 | 113.6 |
| C4-N6-O7 | 115.9 |
| C4-N6-O8 | 118.3 |
| O7-N6-O8 | 125.8 |